## Bond dissociation enthalpy by substituent, calculated (isolated molecules, 298.15 K, ±0.5 kcal/mol)

substituent,molecule,product,bond dissociation enthalpy (kcal/mol)
methoxy,COc1ccc(SC)[nH]1,COC1=CC=C(SC)[N]1 + [H],76.0
methyl,CSc1ccc(C)[nH]1,CSC1=CC=C(C)[N]1 + [H],82.6
vinyl,C=Cc1ccc(SC)[nH]1,C=CC1=CC=C(SC)[N]1 + [H],83.5
ethynyl,C#Cc1ccc(SC)[nH]1,C#CC1=CC=C(SC)[N]1 + [H],84.6
aminomethyl,CSc1ccc(CN)[nH]1,CSC1=CC=C(CN)[N]1 + [H],86.6

substituent,molecule,product,bond dissociation enthalpy (kcal/mol)
cyano,COC(=O)c1cccc(S(=O)(=O)NCC#N)c1,COC(=O)c1cc[c]c(S(=O)(=O)NCC#N)c1 + [H],114.4
bromo,COC(=O)c1cccc(S(=O)(=O)NCBr)c1,COC(=O)c1cc[c]c(S(=O)(=O)NCBr)c1 + [H],114.4
mercapto,COC(=O)c1cccc(S(=O)(=O)NCS)c1,COC(=O)c1cc[c]c(S(=O)(=O)NCS)c1 + [H],114.4
ethyl,CCCNS(=O)(=O)c1cccc(C(=O)OC)c1,CCCNS(=O)(=O)c1[c]ccc(C(=O)OC)c1 + [H],114.5
acetyl,COC(=O)c1cccc(S(=O)(=O)NCC(C)=O)c1,COC(=O)c1cc[c]c(S(=O)(=O)NCC(C)=O)c1 + [H],115.1

substituent,molecule,product,bond dissociation enthalpy (kcal/mol)
acetoxy,CC(=O)OCCC(C)N(C)C,C[C](CCOC(C)=O)N(C)C + [H],90.8
acetyl,CC(=O)CCC(C)N(C)C,C[C](CCC(C)=O)N(C)C + [H],91.4
isopropyl,CC(C)CCC(C)N(C)C,C[C](CCC(C)C)N(C)C + [H],91.8
vinyl,C=CCCC(C)N(C)C,C=CCC[C](C)N(C)C + [H],91.9
ethyl,CCCCC(C)N(C)C,CCCC[C](C)N(C)C + [H],92.1